Calculated geometry (isolated molecules, Å, at the energy minimum)

17
C6H6ClF3O
H 0.79 -0.33 -2.31
H 1.29 -1.99 -0.96
H 0.66 1.62 -0.78
H -0.92 -0.04 -2.86
Cl 2.00 -2.52 1.25
C 1.07 -1.72 0.06
F 0.90 1.24 1.85
C -0.27 1.24 -1.16
C -0.70 -0.12 -0.66
C -0.21 0.58 2.19
C 0.11 -0.84 0.34
H -1.04 1.97 -1.32
F -1.25 1.32 1.80
C -0.19 0.05 -2.07
O -0.23 -0.67 1.68
F -0.25 0.48 3.50
H -1.76 -0.26 -0.55

Structure: FC(F)(F)O/C(=C\Cl)C1CC1

18
C7H8O3
C -2.04 0.61 3.17
C 1.62 -0.62 -3.09
C 1.64 -0.28 -1.66
O 0.64 -0.84 -3.76
C 0.49 -0.19 -0.97
H -3.25 0.20 1.76
H 2.61 -0.11 -1.20
H -1.67 0.02 0.51
H 0.02 0.71 3.04
H 1.33 0.31 0.96
C -0.89 0.53 2.49
O -3.29 0.42 2.69
C -0.77 0.21 1.08
H 2.77 -0.90 -4.54
H -0.43 -0.38 -1.51
C 0.41 0.13 0.43
O 2.87 -0.67 -3.61
H -2.06 0.85 4.22

Structure: O=C(O)/C=C/C=C/C=C\O

18
C7H8O3
H 1.02 0.89 -1.30
O 1.72 1.22 -3.86
C -0.35 -0.23 0.87
C -0.21 0.31 3.24
H -0.88 -1.35 -2.33
O -0.74 -0.07 4.42
H -0.32 0.49 5.09
H 0.39 0.55 0.73
C -0.76 -0.47 2.12
O 0.61 1.20 3.16
C -0.44 -0.73 -1.56
H 0.37 -0.28 -4.07
H -1.49 -1.23 2.36
H -1.57 -1.72 -0.10
C 0.83 0.35 -3.31
H 2.10 1.75 -3.17
C -0.83 -0.95 -0.28
C 0.53 0.24 -2.01

Structure: O=C(O)/C=C/C=C\C=C\O

18
C6H7NO4
C 0.46 -2.15 0.98
O 3.14 -0.14 0.01
H -2.16 1.39 -2.23
H -3.30 2.39 -1.39
C 1.94 -0.64 -0.30
O 1.62 -0.98 -1.41
C -1.91 1.50 -0.18
H -0.02 -2.49 0.04
H -0.41 0.24 -1.25
N -2.48 1.80 -1.38
C -0.74 0.59 -0.28
O 0.47 -2.83 1.97
H 1.62 -0.58 1.82
O -2.32 1.96 0.87
H -0.50 0.58 1.79
C 1.05 -0.74 0.92
H 3.65 -0.11 -0.82
C -0.11 0.22 0.84

Structure: NC(=O)/C=C/[C@@H](C=O)C(=O)O

18
C6H7NO4
H -3.33 -0.13 -1.51
O 2.63 -0.86 1.63
C -0.40 0.33 0.93
H 0.94 -1.50 -0.78
C 1.84 -0.78 0.73
C 1.70 1.64 1.22
H 1.07 0.72 -0.59
O -0.28 -0.87 -1.76
C -1.33 -0.52 -1.22
C 1.02 0.50 0.48
H -2.47 -0.73 -2.88
O 1.12 2.40 1.95
C -1.43 -0.11 0.20
H 2.78 1.73 1.04
H -2.41 -0.16 0.65
O 1.61 -1.78 -0.12
N -2.49 -0.49 -1.91
H -0.59 0.62 1.95

Structure: NC(=O)/C=C\[C@@H](C=O)C(=O)O

23
C9H12BN
H -1.79 0.03 0.79
C 2.50 0.28 0.91
H 4.35 1.38 0.83
H -3.21 -2.05 -1.96
H 0.81 -1.94 1.22
H -3.43 -0.54 -0.96
C -2.75 -1.27 -1.38
H -1.81 -1.56 1.56
C -1.39 -0.78 -1.81
H -1.17 0.27 -1.68
C 1.11 0.36 0.80
H -0.49 1.77 0.42
C 1.43 2.71 0.36
B 0.23 -0.92 0.99
C 0.58 1.62 0.52
H -0.95 -1.23 -2.68
C 3.27 1.42 0.74
H -1.19 -2.64 -0.64
H 1.03 3.69 0.14
C -1.54 -1.61 -0.56
C -1.32 -0.96 0.80
N 2.76 2.63 0.47
H 2.98 -0.66 1.13

Structure: B(CC1CC1)c1ccncc1